Bond lengths and angles, computed (isolated molecules, atoms numbered as in the SMILES, hydrogens last):

COC(=O)[C@@H]1CCCCNC1:

bond: length (Å)
- C1-O2: 1.431
- O2-C3: 1.345
- C3=O4: 1.207
- C3-C5: 1.509
- C5-C6: 1.541
- C6-C7: 1.530
- C7-C8: 1.528
- C8-C9: 1.520
- C9-N10: 1.462
- N10-C11: 1.460
- C11-C5: 1.530
- C1-H12: 1.087
- C1-H13: 1.087
- C1-H14: 1.084
- C5-H15: 1.089
- C6-H16: 1.091
- C6-H17: 1.090
- C7-H18: 1.091
- C7-H19: 1.093
- C8-H20: 1.093
- C8-H21: 1.093
- C9-H22: 1.100
- C9-H23: 1.091
- N10-H24: 1.009
- C11-H25: 1.095
- C11-H26: 1.091

angle: value (degrees)
- C1-O2-C3: 114.5
- O2-C3-O4: 122.8
- O2-C3-C5: 111.4
- O4-C3-C5: 125.7
- C3-C5-C6: 108.3
- C3-C5-C11: 109.9
- C6-C5-C11: 113.5
- C5-C6-C7: 115.0
- C6-C7-C8: 112.8
- C7-C8-C9: 115.1
- C8-C9-N10: 112.9
- C9-N10-C11: 112.7
- N10-C11-C5: 112.6

C[C@@H]1C[C@@H](O)CCCN1/C=N/O:

bond: length (Å)
- C1-C2: 1.524
- C2-C3: 1.526
- C3-C4: 1.534
- C4-O5: 1.419
- C4-C6: 1.529
- C6-C7: 1.525
- C7-C8: 1.523
- C8-N9: 1.456
- N9-C10: 1.367
- C10=N11: 1.282
- N11-O12: 1.422
- N9-C2: 1.463
- C1-H13: 1.090
- C1-H14: 1.088
- C1-H15: 1.091
- C2-H16: 1.090
- C3-H17: 1.091
- C3-H18: 1.093
- C4-H19: 1.091
- O5-H20: 0.963
- C6-H21: 1.094
- C6-H22: 1.091
- C7-H23: 1.092
- C7-H24: 1.092
- C8-H25: 1.090
- C8-H26: 1.094
- C10-H27: 1.086
- O12-H28: 0.958

angle: value (degrees)
- C1-C2-C3: 111.0
- C1-C2-N9: 111.9
- C3-C2-N9: 111.5
- C2-C3-C4: 115.8
- C3-C4-O5: 112.1
- C3-C4-C6: 113.2
- O5-C4-C6: 112.3
- C4-C6-C7: 116.1
- C6-C7-C8: 114.3
- C7-C8-N9: 111.9
- C8-N9-C10: 118.2
- C8-N9-C2: 119.9
- C10-N9-C2: 118.2
- N9-C10-N11: 122.6

C[C@@H]1C[C@@H](O)CCCN1/C=N\O:

bond: length (Å)
- C1-C2: 1.524
- C2-C3: 1.528
- C3-C4: 1.534
- C4-O5: 1.417
- C4-C6: 1.531
- C6-C7: 1.525
- C7-C8: 1.523
- C8-N9: 1.457
- N9-C10: 1.376
- C10=N11: 1.284
- N11-O12: 1.415
- N9-C2: 1.471
- C1-H13: 1.090
- C1-H14: 1.091
- C1-H15: 1.090
- C2-H16: 1.085
- C3-H17: 1.091
- C3-H18: 1.093
- C4-H19: 1.091
- O5-H20: 0.964
- C6-H21: 1.091
- C6-H22: 1.094
- C7-H23: 1.092
- C7-H24: 1.092
- C8-H25: 1.091
- C8-H26: 1.093
- C10-H27: 1.085
- O12-H28: 0.959

angle: value (degrees)
- C1-C2-C3: 111.2
- C1-C2-N9: 111.4
- C3-C2-N9: 111.1
- C2-C3-C4: 115.5
- C3-C4-O5: 112.3
- C3-C4-C6: 113.4
- O5-C4-C6: 113.0
- C4-C6-C7: 117.0
- C6-C7-C8: 113.5
- C7-C8-N9: 110.4
- C8-N9-C10: 116.2
- C8-N9-C2: 117.9
- C10-N9-C2: 120.5
- N9-C10-N11: 129.6

C[C@@H]1C[C@H](O)CCCN1/C=N/O:

bond: length (Å)
- C1-C2: 1.524
- C2-C3: 1.527
- C3-C4: 1.522
- C4-O5: 1.427
- C4-C6: 1.525
- C6-C7: 1.525
- C7-C8: 1.525
- C8-N9: 1.449
- N9-C10: 1.358
- C10=N11: 1.284
- N11-O12: 1.427
- N9-C2: 1.456
- C1-H13: 1.091
- C1-H14: 1.089
- C1-H15: 1.090
- C2-H16: 1.092
- C3-H17: 1.093
- C3-H18: 1.090
- C4-H19: 1.097
- O5-H20: 0.959
- C6-H21: 1.094
- C6-H22: 1.094
- C7-H23: 1.092
- C7-H24: 1.091
- C8-H25: 1.089
- C8-H26: 1.092
- C10-H27: 1.086
- O12-H28: 0.958

angle: value (degrees)
- C1-C2-C3: 110.7
- C1-C2-N9: 111.5
- C3-C2-N9: 111.9
- C2-C3-C4: 114.7
- C3-C4-O5: 105.3
- C3-C4-C6: 113.2
- O5-C4-C6: 109.8
- C4-C6-C7: 115.7
- C6-C7-C8: 113.8
- C7-C8-N9: 111.7
- C8-N9-C10: 119.0
- C8-N9-C2: 120.8
- C10-N9-C2: 120.0
- N9-C10-N11: 122.5

C[C@@H]1C[C@H](O)CCCN1/C=N\O:

bond: length (Å)
- C1-C2: 1.522
- C2-C3: 1.529
- C3-C4: 1.522
- C4-O5: 1.427
- C4-C6: 1.524
- C6-C7: 1.526
- C7-C8: 1.525
- C8-N9: 1.461
- N9-C10: 1.365
- C10=N11: 1.286
- N11-O12: 1.423
- N9-C2: 1.465
- C1-H13: 1.088
- C1-H14: 1.090
- C1-H15: 1.091
- C2-H16: 1.091
- C3-H17: 1.093
- C3-H18: 1.090
- C4-H19: 1.098
- O5-H20: 0.960
- C6-H21: 1.094
- C6-H22: 1.094
- C7-H23: 1.091
- C7-H24: 1.092
- C8-H25: 1.083
- C8-H26: 1.091
- C10-H27: 1.083
- O12-H28: 0.958

angle: value (degrees)
- C1-C2-C3: 110.8
- C1-C2-N9: 110.9
- C3-C2-N9: 113.0
- C2-C3-C4: 114.7
- C3-C4-O5: 105.5
- C3-C4-C6: 112.8
- O5-C4-C6: 110.0
- C4-C6-C7: 115.5
- C6-C7-C8: 114.4
- C7-C8-N9: 111.9
- C8-N9-C10: 122.7
- C8-N9-C2: 117.2
- C10-N9-C2: 117.1
- N9-C10-N11: 133.7

C=CCC(=O)OC(=O)Cc1ccncc1:

bond: length (Å)
- C1=C2: 1.330
- C2-C3: 1.503
- C3-C4: 1.504
- C4=O5: 1.198
- C4-O6: 1.369
- O6-C7: 1.395
- C7=O8: 1.190
- C7-C9: 1.511
- C9-C10: 1.506
- C10:C11: 1.393
- C11:C12: 1.388
- C12:N13: 1.337
- N13:C14: 1.333
- C14:C15: 1.391
- C15:C10: 1.389
- C1-H16: 1.082
- C1-H17: 1.080
- C2-H18: 1.083
- C3-H19: 1.091
- C3-H20: 1.086
- C9-H21: 1.088
- C9-H22: 1.088
- C11-H23: 1.082
- C12-H24: 1.082
- C14-H25: 1.082
- C15-H26: 1.081

angle: value (degrees)
- C1-C2-C3: 123.3
- C2-C3-C4: 110.4
- C3-C4-O5: 126.5
- C3-C4-O6: 110.1
- O5-C4-O6: 123.3
- C4-O6-C7: 120.8
- O6-C7-O8: 118.0
- O6-C7-C9: 116.7
- O8-C7-C9: 125.0
- C7-C9-C10: 113.0
- C9-C10-C11: 120.8
- C9-C10-C15: 121.7
- C11-C10-C15: 117.5
- C10-C11-C12: 119.1